Computed bonds broken and formed (isolated molecules, 298.15 K, bond dissociation enthalpies in kcal/mol, machine-learned potential, ±0.6 kcal/mol)

O=C(O)c1c[nH]c(C(F)(F)F)n1 + N → NO + O=Cc1c[nH]c(C(F)(F)F)n1: ΔH 61.7 kcal/mol
  broken: O-C in O=C(O)c1c[nH]c(C(F)(F)F)n1 110.9, N-H in N 107.2
  formed: O-N in NO 63.6, C-H in O=Cc1c[nH]c(C(F)(F)F)n1 92.8